Bonds broken and formed (calculated, isolated molecules, 298.15 K, bond dissociation enthalpies in kcal/mol, ±0.5 kcal/mol):

O=C1OC(O)CC1[N+](=O)[O-] + water, O → hydrogen peroxide, OO + O=C1OCCC1[N+](=O)[O-]: ΔH 72.2 kcal/mol
  broken: O-C in O=C1OC(O)CC1[N+](=O)[O-] 102.1, O-H in water, O 118.6
  formed: O-O in hydrogen peroxide, OO 50.1, C-H in O=C1OCCC1[N+](=O)[O-] 98.4

O=C1OC(S)CC1C1CC1 + hydrogen chloride, Cl → O=C1OC(Cl)CC1C1CC1 + hydrogen sulfide, S: ΔH 1.4 kcal/mol
  broken: C-S in O=C1OC(S)CC1C1CC1 73.1, Cl-H in hydrogen chloride, Cl 103.0
  formed: C-Cl in O=C1OC(Cl)CC1C1CC1 83.8, S-H in hydrogen sulfide, S 90.9

O=C1OC(S)CC1Cl + chloromethane, CCl → methanethiol, CS + O=C1OC(Cl)CC1Cl: ΔH -0.7 kcal/mol
  broken: S-C in O=C1OC(S)CC1Cl 73.2, C-Cl in chloromethane, CCl 83.6
  formed: S-C in methanethiol, CS 74.4, C-Cl in O=C1OC(Cl)CC1Cl 83.1

O=C1OC(S)CC1O + water, O → hydrogen peroxide, OO + O=C1CCC(S)O1: ΔH 62.5 kcal/mol
  broken: O-C in O=C1OC(S)CC1O 89.6, O-H in water, O 118.6
  formed: O-O in hydrogen peroxide, OO 50.1, C-H in O=C1CCC(S)O1 95.6

O=C1OC(S)CC1c1ccccc1 + chlorine, ClCl → hydrogen chloride, Cl + O=C1OC(S)C(Cl)C1c1ccccc1: ΔH -27.1 kcal/mol
  broken: H-C in O=C1OC(S)CC1c1ccccc1 99.2, Cl-Cl in chlorine, ClCl 57.8
  formed: H-Cl in hydrogen chloride, Cl 103.0, C-Cl in O=C1OC(S)C(Cl)C1c1ccccc1 81.1